# Computed conformers (isolated molecules, atoms numbered as in the SMILES, hydrogens last, machine-learned potential, ±0.004 eV)

## CC(=O)CC=S

conformer	shape	relative energy (eV)
1	C1-C2-C4-C5 168°; C2-C4-C5-S6 -133°	0.000
2	C1-C2-C4-C5 -44°; C2-C4-C5-S6 -115°	0.053

## CCc1c(C#N)ccc2c1OCN2C(C)(C)CN

conformer	shape	relative energy (eV)
1	C1-C2-C3-C4 -85°; C12-N13-C14-C15 25°; N13-C14-C17-N18 49°; C14-C17-N18-H36 160°	0.000
2	C1-C2-C3-C4 84°; C12-N13-C14-C15 30°; N13-C14-C17-N18 61°; C14-C17-N18-H36 89°	0.032
3	C1-C2-C3-C4 -88°; C12-N13-C14-C15 -73°; N13-C14-C17-N18 60°; C14-C17-N18-H36 -46°	0.049
4	C1-C2-C3-C4 -88°; C12-N13-C14-C15 36°; N13-C14-C17-N18 -176°; C14-C17-N18-H36 87°	0.061
5	C1-C2-C3-C4 -88°; C12-N13-C14-C15 -156°; N13-C14-C17-N18 178°; C14-C17-N18-H36 162°	0.066

## NN[C@H]1CCO[C@H](NC(=O)c2cnccn2)S1

conformer	shape	relative energy (eV)
1	H18-N1-N2-C3 82°; N1-N2-C3-C4 169°; O6-C7-N8-C9 101°; C7-N8-C9-O10 6°; N8-C9-C11-C12 -179°; N2 on C3 axial; N8 on C7 equatorial	0.000
2	H18-N1-N2-C3 -37°; N1-N2-C3-C4 -76°; O6-C7-N8-C9 141°; C7-N8-C9-O10 -2°; N8-C9-C11-C12 179°	0.112
3	H18-N1-N2-C3 -33°; N1-N2-C3-C4 -64°; O6-C7-N8-C9 94°; C7-N8-C9-O10 5°; N8-C9-C11-C12 -179°	0.118
4	H18-N1-N2-C3 36°; N1-N2-C3-C4 180°; O6-C7-N8-C9 93°; C7-N8-C9-O10 5°; N8-C9-C11-C12 -178°	0.142
5	H18-N1-N2-C3 83°; N1-N2-C3-C4 166°; O6-C7-N8-C9 94°; C7-N8-C9-O10 5°; N8-C9-C11-C12 -179°	0.225

## NN[C@H]1CCO[C@@H](NC(=O)c2cnccn2)S1

conformer	shape	relative energy (eV)
1	H18-N1-N2-C3 -33°; N1-N2-C3-C4 168°; O6-C7-N8-C9 -99°; C7-N8-C9-O10 2°; N8-C9-C11-C12 -178°; N2 on C3 axial; N8 on C7 axial	0.000
2	H18-N1-N2-C3 -160°; N1-N2-C3-C4 172°; O6-C7-N8-C9 -92°; C7-N8-C9-O10 -5°; N8-C9-C11-C12 178°	0.069
3	H18-N1-N2-C3 86°; N1-N2-C3-C4 68°; O6-C7-N8-C9 -98°; C7-N8-C9-O10 -6°; N8-C9-C11-C12 178°; N2 on C3 equatorial; N8 on C7 equatorial	0.156
4	H18-N1-N2-C3 -31°; N1-N2-C3-C4 -68°; O6-C7-N8-C9 -91°; C7-N8-C9-O10 -1°; N8-C9-C11-C12 180°	0.208

## COP(=O)(CC(=O)OCCl)OC

conformer	shape	relative energy (eV)
1	C1-O2-P3-O4 28°; O2-P3-C5-C6 81°; P3-C5-C6-O7 -70°; C5-C6-O8-C9 -177°; C6-O8-C9-Cl10 -86°	0.000
2	C1-O2-P3-O4 35°; O2-P3-C5-C6 159°; P3-C5-C6-O7 -114°; C5-C6-O8-C9 -178°; C6-O8-C9-Cl10 -86°	0.068
3	C1-O2-P3-O4 26°; O2-P3-C5-C6 79°; P3-C5-C6-O7 -67°; C5-C6-O8-C9 -176°; C6-O8-C9-Cl10 -172°	0.077
4	C1-O2-P3-O4 -180°; O2-P3-C5-C6 57°; P3-C5-C6-O7 -86°; C5-C6-O8-C9 -178°; C6-O8-C9-Cl10 -85°	0.089
5	C1-O2-P3-O4 -46°; O2-P3-C5-C6 40°; P3-C5-C6-O7 -84°; C5-C6-O8-C9 -178°; C6-O8-C9-Cl10 -178°	0.100

## C=C[C@H]1C(=O)OC[C@H]1N(C)C

conformer	shape	relative energy (eV)
1	C1-C2-C3-C4 111°; C7-C8-N9-C10 -59°	0.000
2	C1-C2-C3-C4 120°; C7-C8-N9-C10 -77°	0.041
3	C1-C2-C3-C4 -148°; C7-C8-N9-C10 -71°	0.055
4	C1-C2-C3-C4 -115°; C7-C8-N9-C10 177°	0.064
5	C1-C2-C3-C4 -3°; C7-C8-N9-C10 63°	0.111